Electron affinities of radicals, computed (isolated molecules, 298.15 K, ±2 kJ/mol):

radical: anion, electron affinity (kJ/mol)
[C]#Cc1ncccc1SC: [C-]#Cc1ncccc1SC, 341.4